Computed reaction thermochemistry (isolated molecules, 298.15 K, ±0.6 to 1.2 kcal/mol)

reaction: type; reaction enthalpy (kcal/mol); ΔG (kcal/mol)
C=CC=C(Oc1ccccc1)C(=O)N(C)C + C = C=CC=COc1ccccc1 + CC(=O)N(C)C: exchange of groups with methane; 5.0; 1.6
C=CC=C(Oc1ccccc1)C(=O)N(C)C + C=CC=C = C=CC1CC=CCC1(Oc1ccccc1)C(=O)N(C)C: Diels-Alder reaction with 1,3-butadiene; -32.0; -16.6
C=CC=C(Oc1ccccc1)C(=O)N(C)C + ClCl = C=CC=C(Oc1ccccc1Cl)C(=O)N(C)C + Cl: chlorination of the aromatic ring; -28.2; -27.4
C=CC=C(Oc1ccccc1)C(=O)N(C)C + [H][H] = C=CCC(Oc1ccccc1)C(=O)N(C)C: hydrogenation of the C=C bond; -22.3; -14.0
CC(C)c1cc([N+](=O)[O-])nc(Br)n1 + O[N+](=O)[O-] = CC(C)c1nc(Br)nc([N+](=O)[O-])c1[N+](=O)[O-] + O: nitration of the aromatic ring with nitric acid; -16.4; -14.9
CC(C)c1cc([N+](=O)[O-])nc(Br)n1 + ClCl = CC(C)(Cl)c1cc([N+](=O)[O-])nc(Br)n1 + Cl: chlorination of a saturated carbon; -29.9; -28.6
CC(C)c1cc([N+](=O)[O-])nc(Br)n1 + 3 [H][H] = CC(C)c1cc(N)nc(Br)n1 + 2 O: reduction of the nitro group with hydrogen; -124.2; -121.0
CC(C)c1cc([N+](=O)[O-])nc(Br)n1 + ClCl = CC(C)c1nc(Br)nc([N+](=O)[O-])c1Cl + Cl: chlorination of the aromatic ring; -22.5; -22.1
CCCCC(F)(F)F + C = CCCCC + FC(F)F: exchange of groups with methane; 10.6; 9.5
CCCCC(F)(F)F + ClCl = FC(F)(F)CCCCCl + Cl: chlorination of a saturated carbon; -28.3; -27.5
CCCCC(F)(F)F + ClCl = CC(Cl)CCC(F)(F)F + Cl: chlorination of a saturated carbon; -31.5; -30.5
CCCCC(F)(F)F + C = CC + CCCC(F)(F)F: exchange of groups with methane; 2.7; 2.0
NNC1CC(NS(=O)(=O)c2ccccc2)(N(O)C(N)=O)C(F)N1 + ClCl = NNC1CC(NS(=O)(=O)c2ccccc2Cl)(N(O)C(N)=O)C(F)N1 + Cl: chlorination of the aromatic ring; -22.3; -21.0
NNC1CC(NS(=O)(=O)c2ccccc2)(N(O)C(N)=O)C(F)N1 + O = NC(=O)O + NNC1CC(NO)(NS(=O)(=O)c2ccccc2)C(F)N1: hydrolysis of the C(=O)-N bond; 3.0; 0.8
NNC1CC(NS(=O)(=O)c2ccccc2)(N(O)C(N)=O)C(F)N1 + ClCl = NNC1CC(NS(=O)(=O)c2cccc(Cl)c2)(N(O)C(N)=O)C(F)N1 + Cl: chlorination of the aromatic ring; -22.9; -21.4
Cc1ccc(C2CCC=CC2CN)cc1 + ClCl = Cc1ccc(C2CCC=CC2CN)cc1Cl + Cl: chlorination of the aromatic ring; -30.1; -29.0
Cc1ccc(C2CCC=CC2CN)cc1 + Br = Cc1ccc(C2CCCC(Br)C2CN)cc1: addition of hydrogen bromide to the C=C bond; -18.6; -7.0
Cc1ccc(C2CCC=CC2CN)cc1 + ClCl = Cc1ccc(C2CCC=CC2C(N)Cl)cc1 + Cl: chlorination of a saturated carbon; -36.7; -35.8
Cc1ccc(C2CCC=CC2CN)cc1 + O = Cc1ccc(C2CCC(O)CC2CN)cc1: addition of water to the C=C bond; -10.3; 1.3
O=C(CCc1ccccc1)C(=O)Cc1cccs1 + ClCl = O=C(CCc1ccccc1)C(=O)Cc1sccc1Cl + Cl: chlorination of the aromatic ring; -28.1; -27.0
O=C(CCc1ccccc1)C(=O)Cc1cccs1 + ClCl = O=C(CCc1ccccc1)C(=O)Cc1ccc(Cl)s1 + Cl: chlorination of the aromatic ring; -25.8; -24.9
O=C(CCc1ccccc1)C(=O)Cc1cccs1 + NO = O=C(Cc1cccs1)C(CCc1ccccc1)=NO + O: oxime formation; -12.4; -11.4
O=C(CCc1ccccc1)C(=O)Cc1cccs1 + [H][H] = O=C(Cc1cccs1)C(O)CCc1ccccc1: hydrogenation of the C=O bond; -19.1; -10.1
CSCC(=O)c1cccc(C)c1 + NO = CSCC(=NO)c1cccc(C)c1 + O: oxime formation; -9.8; -7.9
CSCC(=O)c1cccc(C)c1 + C#N = CSCC(O)(C#N)c1cccc(C)c1: addition of hydrogen cyanide to the carbonyl group; -9.7; 1.8
CSCC(=O)c1cccc(C)c1 + C = CSCC=O + Cc1cccc(C)c1: exchange of groups with methane; 10.1; 6.7
CSCC(=O)c1cccc(C)c1 + ClCl = Cc1cccc(C(=O)CSCCl)c1 + Cl: chlorination of a saturated carbon; -27.3; -26.2
C1COc2nn[nH]c2C1 + ClCl = ClC1CCOc2nn[nH]c21 + Cl: chlorination of a saturated carbon; -29.7; -29.2
C1COc2nn[nH]c2C1 + ClCl = ClC1CCc2[nH]nnc2O1 + Cl: chlorination of a saturated carbon; -32.2; -31.5